# Conformers of O=[N+]([O-])c1c(O)cccc1C(F)(F)F, calculated (isolated molecules, atoms numbered as in the SMILES, hydrogens last, machine-learned potential, ±0.4 kJ/mol)

| conformer | shape | relative energy (kJ/mol) |
| --- | --- | --- |
| 1 | O1-N2-C4-C5 -33°; C4-C5-O6-H15 12°; C9-C10-C11-F12 -100°; hydrogen bond O6-H···O1 1.76 Å | 0.00 |
| 2 | O1-N2-C4-C5 70°; C4-C5-O6-H15 178°; C9-C10-C11-F12 -142° | 22.72 |

18
O=[N+]([O-])c1c(O)cccc1C(F)(F)F conformer 1, 0.00 kJ/mol
O 0.621 2.248 1.866
N 0.888 1.082 1.548
O 1.756 0.418 2.072
C 0.066 0.465 0.515
C -1.284 0.835 0.448
O -1.842 1.798 1.190
C -2.128 0.136 -0.422
C -1.626 -0.859 -1.229
C -0.265 -1.174 -1.210
C 0.588 -0.524 -0.339
C 2.062 -0.872 -0.417
F 2.440 -1.736 0.521
F 2.835 0.212 -0.331
F 2.337 -1.444 -1.596
H -1.124 2.301 1.610
H -3.171 0.414 -0.439
H -2.284 -1.386 -1.903
H 0.131 -1.913 -1.886

18
O=[N+]([O-])c1c(O)cccc1C(F)(F)F conformer 2, 22.72 kJ/mol
O -1.197 -0.161 2.674
N -1.132 0.581 1.710
O -1.555 1.724 1.645
C -0.497 0.042 0.502
C -1.193 -0.942 -0.192
O -2.397 -1.315 0.295
C -0.633 -1.472 -1.350
C 0.601 -1.021 -1.793
C 1.289 -0.037 -1.095
C 0.736 0.505 0.059
C 1.478 1.596 0.789
F 1.366 1.473 2.113
F 1.028 2.806 0.454
F 2.781 1.566 0.496
H -2.787 -1.976 -0.282
H -1.169 -2.235 -1.898
H 1.030 -1.441 -2.690
H 2.252 0.308 -1.435